# Geometry and vibrations, computed (gas phase, Å, at the energy minimum)

## CN1CS[C@@H](S)[C@@](Cl)(NC(=O)CC(N)=O)C1, C8H14ClN3O2S2

30
CN1CS[C@@H](S)[C@@](Cl)(NC(=O)CC(N)=O)C1 C8H14ClN3O2S2
H 1.18 2.31 1.52
C 0.18 1.61 -0.22
C 1.36 1.93 -1.16
N -0.58 0.53 -0.77
C 1.14 -1.05 1.34
C 0.70 1.37 1.22
H -0.44 0.37 -1.75
N 1.66 0.30 1.37
H 3.54 -0.32 0.74
H 1.87 2.80 -0.74
H 1.88 -1.72 1.79
H -0.15 1.20 1.86
C -2.36 -2.49 -0.41
O -2.01 0.18 0.97
H -1.90 -1.19 -2.02
N -2.72 -2.54 0.89
H 1.85 1.81 -3.45
H -2.78 -1.68 1.42
H 3.31 1.44 0.85
S 2.52 0.54 -1.24
H 0.92 -1.41 0.33
S 0.78 2.32 -2.84
C -2.35 -1.09 -1.03
O -2.11 -3.47 -1.08
C 2.83 0.50 0.58
H -3.38 -0.77 -1.14
Cl -0.83 3.12 -0.14
H 0.23 -1.09 1.93
C -1.65 -0.06 -0.17
H -2.70 -3.43 1.35

Harmonic vibrations (cm^-1): 21, 32, 52, 76, 104, 110, 146, 163, 182, 192, 195, 233, 247, 265, 295, 306, 323, 369, 384, 404, 437, 448, 454, 486, 525, 538, 560, 588, 636, 666, 702, 744, 767, 792, 835, 852, 883, 904, 930, 957, 972, 998, 1009, 1083, 1117, 1122, 1151, 1156, 1171, 1192, 1198, 1257, 1265, 1293, 1322, 1347, 1356, 1377, 1382, 1402, 1453, 1466, 1468, 1485, 1492, 1529, 1554, 1623, 1741, 1772, 2692, 3007, 3051, 3054, 3069, 3077, 3086, 3127, 3137, 3146, 3161, 3556, 3565, 3714
Zero-point energy: 145.8 kcal/mol
Entropy at 298.15 K (vibrations below 60 cm^-1 counted as 60): 558.7 J/(mol K)
Rotational constants (GHz): 0.527, 0.282, 0.259

## CN1CS[C@@H](S)[C@](Cl)(NC(=O)CC(N)=O)C1, C8H14ClN3O2S2

30
CN1CS[C@@H](S)[C@](Cl)(NC(=O)CC(N)=O)C1 C8H14ClN3O2S2
H -0.80 0.02 0.78
H 2.48 -1.69 -1.14
H 2.04 -2.54 1.78
N 0.94 -1.55 0.31
Cl -2.06 -0.94 -2.28
H 1.67 -3.56 0.37
C 1.28 -2.77 1.04
H -2.00 3.34 0.80
C -0.12 -1.82 -0.64
H -0.95 -2.30 -0.12
C -1.86 2.28 1.04
N -1.10 0.31 -0.15
O -1.72 2.15 -1.34
S 1.03 -0.72 -3.53
H 0.20 -2.46 -1.47
N -0.23 3.17 2.60
C 2.11 -1.02 -0.35
C -1.54 1.58 -0.28
O -0.58 0.94 2.55
H 2.90 -0.87 0.39
C 0.41 0.21 -2.10
C -0.65 -0.51 -1.23
H -0.17 -0.95 -4.09
H -2.81 1.88 1.40
H -0.37 4.06 2.18
H 0.50 3.05 3.28
S 1.83 0.62 -1.05
C -0.83 2.05 2.12
H 0.40 -3.14 1.55
H -0.00 1.16 -2.42

Harmonic vibrations (cm^-1): 20, 37, 54, 83, 91, 110, 147, 166, 181, 191, 239, 247, 256, 261, 268, 291, 304, 345, 371, 394, 397, 416, 435, 465, 499, 538, 571, 618, 665, 700, 705, 750, 778, 789, 842, 885, 905, 918, 938, 955, 966, 996, 1017, 1066, 1096, 1136, 1144, 1170, 1173, 1193, 1224, 1250, 1278, 1284, 1293, 1304, 1335, 1341, 1400, 1411, 1456, 1472, 1475, 1495, 1501, 1513, 1568, 1632, 1746, 1759, 2694, 2962, 2972, 2999, 3072, 3085, 3099, 3102, 3132, 3133, 3144, 3467, 3607, 3750
Zero-point energy: 145.4 kcal/mol
Entropy at 298.15 K (vibrations below 60 cm^-1 counted as 60): 559.3 J/(mol K)
Rotational constants (GHz): 0.515, 0.320, 0.272

## CN1CS[C@]2(S(=O)(=O)c3cccc4c3CCN4)[C@@H]1OCCC[C@@H]2N, C16H23N3O3S2

47
CN1CS[C@]2(S(=O)(=O)c3cccc4c3CCN4)[C@@H]1OCCC[C@@H]2N C16H23N3O3S2
C 3.31 -1.30 2.07
H -1.02 2.24 -0.69
H -1.64 2.52 -2.70
N -2.74 -0.04 -3.12
H 0.27 -3.03 4.31
H -1.88 0.00 2.12
N 2.41 -1.59 3.20
C 1.20 -2.04 2.64
H -1.41 1.74 -4.25
O -1.20 -2.37 -1.67
H 0.98 1.17 -3.53
H 2.74 -1.11 -0.04
C -0.43 1.34 -0.45
O 1.02 -1.29 -1.69
H 2.15 0.19 0.97
C -1.14 0.16 -1.14
C 1.11 -1.64 1.30
C 0.43 2.05 -3.20
H 2.79 -2.19 3.91
H -1.97 -2.90 0.63
O 0.89 1.55 -0.83
H 2.08 2.69 -1.97
H 1.07 2.33 1.50
S -2.66 0.05 -0.18
H -1.76 -3.60 3.00
C -1.09 -2.65 1.21
C 1.01 2.51 -1.87
H -0.72 -0.33 -3.20
H 0.63 2.85 -3.92
H -2.43 1.63 1.61
H 3.87 -2.19 1.78
H 0.53 3.44 -1.55
C 0.18 -2.73 3.27
C -0.06 -1.93 0.60
H 4.01 -0.51 2.34
C -1.07 1.74 -3.21
C -0.96 -3.04 2.54
N -0.49 1.06 0.96
C 2.36 -0.88 0.95
H -2.90 -1.01 -2.91
C -1.41 0.35 -2.69
C -1.86 0.74 1.32
H -0.55 3.05 1.69
H 0.03 1.81 2.83
S -0.27 -1.45 -1.08
C 0.04 2.13 1.79
H -3.45 0.51 -2.65

Harmonic vibrations (cm^-1): 30, 48, 51, 74, 95, 113, 138, 147, 152, 168, 176, 194, 209, 230, 246, 268, 277, 284, 284, 316, 321, 333, 342, 353, 387, 395, 414, 460, 469, 478, 495, 510, 529, 542, 549, 563, 581, 594, 610, 638, 684, 710, 757, 778, 799, 813, 826, 861, 883, 891, 895, 903, 938, 948, 955, 960, 968, 972, 981, 1014, 1050, 1058, 1063, 1078, 1089, 1090, 1101, 1131, 1148, 1149, 1161, 1175, 1182, 1191, 1196, 1204, 1206, 1209, 1229, 1255, 1259, 1268, 1282, 1288, 1320, 1322, 1324, 1347, 1350, 1360, 1361, 1370, 1401, 1408, 1417, 1426, 1430, 1446, 1451, 1479, 1480, 1491, 1497, 1502, 1504, 1509, 1512, 1520, 1530, 1629, 1648, 1659, 2890, 2950, 2985, 2989, 3008, 3029, 3034, 3065, 3067, 3078, 3084, 3090, 3094, 3110, 3111, 3145, 3159, 3181, 3198, 3228, 3494, 3584, 3589
Zero-point energy: 245.2 kcal/mol
Entropy at 298.15 K (vibrations below 60 cm^-1 counted as 60): 631.4 J/(mol K)
Rotational constants (GHz): 0.363, 0.200, 0.178

## CN1CSCC[C@@H]1C[C@@H]1CCC[C@@H]2CCCC[C@H]21, C16H29NS

47
CN1CSCC[C@@H]1C[C@@H]1CCC[C@@H]2CCCC[C@H]21 C16H29NS
C 1.97 -4.44 0.54
C -1.25 2.34 -0.87
H -3.05 0.23 -0.77
S 0.92 -4.92 1.93
H 2.77 -2.70 -0.42
H -1.86 2.32 0.04
C 0.17 -1.83 2.58
H -2.97 -0.21 -2.47
H 2.93 -4.93 0.69
H 1.76 1.71 0.72
H 1.67 4.15 1.04
C 2.13 -2.93 0.43
C -2.06 1.69 -1.99
H -1.42 -1.57 -1.09
H -0.88 0.05 0.66
H 0.23 -0.75 2.46
H -0.35 3.83 -2.12
H -1.87 4.34 -1.39
H -1.48 1.72 -2.91
H 2.63 -2.54 1.32
H 1.11 -2.19 3.00
C -2.41 0.25 -1.65
H 0.08 5.50 -0.35
H -0.63 -2.04 3.29
C 0.99 -0.74 -0.05
H 1.58 -0.32 0.77
C 0.03 1.54 -0.58
H -1.24 -3.98 2.22
H 0.24 2.18 1.46
H 1.78 3.73 -0.67
C 1.12 3.69 0.21
H 0.64 1.56 -1.50
C -0.94 3.80 -1.20
H -0.54 -0.62 -2.29
C 0.82 2.23 0.53
H -2.97 2.27 -2.17
C -1.14 -0.55 -1.37
H 1.54 -4.84 -0.38
C -0.15 4.47 -0.08
H 0.33 -2.68 -0.66
H -0.77 4.50 0.82
C -0.49 -3.85 1.45
C -0.29 0.07 -0.27
N -0.18 -2.45 1.31
C 0.78 -2.23 0.22
H 1.61 -0.66 -0.95
H -0.87 -4.22 0.50

Harmonic vibrations (cm^-1): 25, 44, 61, 94, 131, 138, 160, 170, 190, 212, 258, 268, 293, 303, 323, 340, 360, 379, 403, 413, 423, 440, 464, 492, 517, 530, 542, 580, 615, 678, 714, 752, 789, 834, 838, 847, 855, 863, 888, 894, 918, 928, 941, 965, 984, 1010, 1014, 1018, 1048, 1055, 1062, 1072, 1080, 1083, 1104, 1115, 1123, 1140, 1142, 1153, 1164, 1168, 1176, 1182, 1214, 1222, 1241, 1252, 1264, 1276, 1288, 1296, 1301, 1311, 1318, 1322, 1326, 1336, 1344, 1354, 1364, 1372, 1375, 1380, 1380, 1385, 1390, 1394, 1398, 1404, 1411, 1421, 1450, 1470, 1472, 1479, 1483, 1487, 1488, 1492, 1493, 1494, 1502, 1505, 1507, 1521, 2957, 2973, 2994, 3001, 3002, 3003, 3008, 3010, 3012, 3015, 3019, 3019, 3021, 3026, 3031, 3044, 3056, 3062, 3070, 3070, 3072, 3075, 3078, 3081, 3085, 3090, 3106, 3114, 3126
Zero-point energy: 271.9 kcal/mol
Entropy at 298.15 K (vibrations below 60 cm^-1 counted as 60): 551.6 J/(mol K)
Rotational constants (GHz): 0.847, 0.175, 0.161

## CN1CSCC[C@@H]1C[C@@H]1CCC[C@H]2CCCC[C@@H]21, C16H29NS

47
CN1CSCC[C@@H]1C[C@@H]1CCC[C@H]2CCCC[C@@H]21 C16H29NS
H -3.20 2.30 1.83
H -4.40 0.45 -1.23
C -1.37 1.89 0.78
H 3.18 -2.83 0.62
H 2.32 -0.23 -2.58
H -1.54 -3.38 -0.43
H -4.58 2.71 -0.19
H -4.31 0.36 0.52
H 1.77 -1.80 -0.76
H -2.58 3.68 0.94
H 4.17 1.42 -2.23
H -3.25 -1.80 -1.37
H -0.87 2.25 -0.13
H -1.04 -2.13 1.64
H -1.95 0.28 -1.39
H 0.94 1.09 -0.34
C -2.65 -1.53 -0.49
H 4.54 -1.76 0.22
C -2.44 -0.02 -0.46
C 3.67 -1.90 0.87
C -3.61 2.22 -0.28
H 0.44 -2.46 0.77
H -3.24 -1.82 0.39
H -0.72 2.16 1.62
H 3.74 -0.95 -1.83
C 2.03 -0.76 -0.52
H -2.06 0.07 1.63
H 0.21 -0.08 -1.39
C 3.24 0.45 1.19
C -0.49 -1.89 0.73
H -0.79 -2.14 -1.40
H 4.03 -1.96 1.90
H 3.71 0.35 2.16
C -1.34 -2.31 -0.47
C -1.54 0.38 0.72
C 0.72 0.03 -0.43
N 2.70 -0.82 0.78
H 2.73 1.89 -1.34
H -3.16 2.59 -1.21
S 4.52 1.16 0.09
H 2.43 1.18 1.27
C -0.20 -0.39 0.72
C -2.71 2.60 0.89
C 3.50 1.13 -1.42
C -3.78 0.71 -0.37
H 0.32 -0.14 1.65
C 2.92 -0.25 -1.67

Harmonic vibrations (cm^-1): 28, 45, 65, 99, 111, 142, 162, 183, 213, 216, 232, 286, 306, 313, 330, 348, 364, 383, 396, 411, 427, 454, 469, 493, 520, 537, 586, 617, 632, 675, 712, 770, 772, 820, 842, 845, 863, 866, 893, 895, 903, 916, 929, 948, 976, 990, 1012, 1017, 1029, 1048, 1063, 1070, 1079, 1082, 1088, 1094, 1114, 1125, 1145, 1153, 1161, 1167, 1173, 1186, 1199, 1223, 1239, 1264, 1272, 1275, 1288, 1292, 1300, 1304, 1322, 1327, 1332, 1338, 1339, 1346, 1364, 1370, 1375, 1379, 1383, 1384, 1389, 1396, 1402, 1405, 1417, 1420, 1454, 1471, 1477, 1483, 1484, 1489, 1490, 1492, 1494, 1495, 1505, 1507, 1512, 1524, 2961, 2987, 2993, 3002, 3009, 3013, 3015, 3016, 3020, 3022, 3025, 3033, 3040, 3043, 3052, 3056, 3058, 3059, 3062, 3071, 3072, 3073, 3077, 3078, 3081, 3088, 3109, 3114, 3119
Zero-point energy: 272.1 kcal/mol
Entropy at 298.15 K (vibrations below 60 cm^-1 counted as 60): 548.1 J/(mol K)
Rotational constants (GHz): 0.682, 0.213, 0.186

## CN1CSCC[C@@H]1C[C@H]1CCC[C@@H]2CCCC[C@@H]21, C16H29NS

47
CN1CSCC[C@@H]1C[C@H]1CCC[C@@H]2CCCC[C@@H]21 C16H29NS
C 0.83 -0.58 3.57
C -1.42 0.63 0.01
H 0.81 1.21 -3.54
H -1.80 1.62 0.28
H 3.02 -2.82 0.07
H -1.17 1.12 2.68
H -0.00 3.82 -2.09
C -0.72 3.00 -2.09
S -1.42 2.97 -3.80
H -0.66 -3.20 0.72
C -2.02 1.25 -3.75
H 1.57 0.58 -2.06
H -2.80 -0.17 -2.35
H -1.28 0.60 -4.22
H 0.89 -3.15 -1.19
H 2.44 -0.74 1.28
H 1.66 -0.83 4.23
C -0.22 1.20 2.15
N -0.08 1.79 -1.68
H -1.17 -1.98 -0.43
C 0.92 0.87 3.10
H 0.54 -2.55 2.81
C 0.78 -1.56 2.41
H -0.09 -0.69 4.17
H 1.76 2.28 -2.50
C 0.96 -2.38 -0.42
H -2.25 -0.07 0.15
H -1.52 3.24 -1.39
H -2.93 1.22 -4.36
C 2.06 -2.74 0.58
H -0.53 -0.23 -1.75
H 0.67 0.41 0.39
C -1.05 0.69 -1.47
C -0.38 -2.23 0.29
H 2.89 -1.98 2.43
H -1.30 -1.28 1.97
C -2.31 0.80 -2.33
H -3.01 1.50 -1.87
H 1.85 -3.72 1.01
H 1.23 -1.45 -0.93
C -0.35 -1.20 1.42
C -0.26 0.26 0.94
C 1.07 1.44 -2.50
H 0.90 1.54 3.96
H 1.88 1.04 2.60
H -0.13 2.23 1.79
C 2.13 -1.70 1.70

Harmonic vibrations (cm^-1): 36, 44, 50, 84, 135, 151, 172, 191, 192, 206, 235, 254, 292, 309, 346, 347, 364, 376, 400, 403, 416, 459, 476, 478, 514, 549, 585, 598, 640, 661, 704, 751, 781, 809, 845, 862, 864, 866, 881, 890, 904, 927, 946, 955, 990, 1004, 1023, 1027, 1035, 1041, 1058, 1067, 1085, 1091, 1095, 1107, 1110, 1126, 1134, 1140, 1153, 1160, 1175, 1188, 1208, 1221, 1234, 1249, 1266, 1282, 1285, 1295, 1300, 1304, 1321, 1327, 1332, 1336, 1338, 1342, 1362, 1372, 1374, 1378, 1383, 1386, 1389, 1392, 1402, 1407, 1414, 1420, 1460, 1481, 1483, 1486, 1487, 1490, 1492, 1493, 1497, 1499, 1501, 1505, 1508, 1513, 2978, 2988, 2991, 2996, 3008, 3015, 3016, 3019, 3022, 3026, 3026, 3030, 3032, 3042, 3043, 3052, 3059, 3063, 3064, 3065, 3066, 3071, 3074, 3076, 3076, 3080, 3108, 3116, 3121
Zero-point energy: 272.0 kcal/mol
Entropy at 298.15 K (vibrations below 60 cm^-1 counted as 60): 549.5 J/(mol K)
Rotational constants (GHz): 0.733, 0.210, 0.192